Distorted molecules: calculated positions (Å), relaxed positions (Å), forces (meV/Å, ±9) and work on the way back, half of force times distance (meV); atoms in the order of the SMILES, hydrogens last

C[S@](=O)COC(=N)Cc1cccs1

atom x y z x0 y0 z0 Fx Fy Fz work
C1 2.812 -2.770 -1.880 2.788 -2.783 -1.852 -822 -1027 1966 44
S2 1.471 -1.700 -2.312 1.451 -1.667 -2.299 -161 1415 125 26
O3 1.589 -1.315 -3.740 1.608 -1.359 -3.739 47 -314 40 7
C4 2.199 -0.252 -1.384 2.166 -0.252 -1.394 -1689 -384 417 26
O5 1.193 0.759 -1.174 1.183 0.740 -1.189 541 -878 56 5
C6 0.342 0.513 -0.152 0.337 0.506 -0.155 38 -1428 973 3
N7 0.430 -0.525 0.604 0.465 -0.516 0.579 2793 979 -3453 96
C8 -0.690 1.581 -0.091 -0.694 1.606 -0.095 312 1806 -838 24
C9 -1.602 1.506 1.059 -1.620 1.495 1.070 -794 -492 586 13
C10 -2.794 0.845 1.144 -2.819 0.839 1.130 -1005 -534 -631 19
C11 -3.433 0.888 2.438 -3.418 0.891 2.419 606 -273 -1972 23
C12 -2.671 1.566 3.299 -2.658 1.586 3.315 866 819 983 22
S13 -1.230 2.171 2.587 -1.221 2.176 2.598 215 187 425 4
H14 3.752 -2.339 -2.112 3.742 -2.337 -2.132 902 307 -423 0
H15 2.609 -3.695 -2.413 2.628 -3.696 -2.420 322 -38 -17 3
H16 2.748 -2.967 -0.750 2.741 -2.990 -0.784 19 242 -1607 24
H17 2.929 0.178 -2.024 2.910 0.173 -2.065 611 300 -565 5
H18 2.575 -0.625 -0.443 2.588 -0.588 -0.450 130 114 237 2
H19 -0.214 -0.521 1.305 -0.253 -0.517 1.297 -2403 127 2266 38
H20 -0.157 2.576 -0.103 -0.167 2.560 -0.099 -453 -935 -30 10
H21 -1.265 1.561 -1.035 -1.264 1.568 -1.025 227 -71 365 2
H22 -3.257 0.344 0.277 -3.255 0.339 0.277 367 287 505 0
H23 -4.379 0.448 2.626 -4.366 0.440 2.666 -548 -268 289 3
H24 -2.847 1.780 4.331 -2.868 1.788 4.351 -122 59 305 5

Sum of the work: 403 meV. Energy above the relaxed shape: 404 meV

CP(C)[C@](O)(C#N)Cc1ccncc1

atom x y z x0 y0 z0 Fx Fy Fz work
C1 -2.660 0.816 1.695 -2.660 0.816 1.695 -4 -20 9 0
P2 -1.756 1.855 0.482 -1.756 1.855 0.482 10 82 -50 0
C3 -2.966 1.846 -0.891 -2.966 1.846 -0.891 -19 17 15 0
C4 -0.534 0.589 -0.192 -0.534 0.589 -0.192 274 -174 -260 0
O5 -0.007 1.204 -1.352 -0.007 1.204 -1.352 3693 -2976 -2015 0
C6 -1.222 -0.665 -0.543 -1.222 -0.665 -0.543 8 37 34 0
N7 -1.801 -1.639 -0.781 -1.801 -1.639 -0.781 -18 -38 -15 0
C8 0.559 0.312 0.857 0.559 0.312 0.857 20 4 60 0
C9 1.660 -0.544 0.300 1.660 -0.544 0.300 -67 -7 33 0
C10 1.588 -1.934 0.328 1.588 -1.934 0.328 7 -26 -17 0
C11 2.609 -2.676 -0.253 2.609 -2.676 -0.253 -21 1 17 0
N12 3.675 -2.137 -0.850 3.675 -2.137 -0.850 16 57 -9 0
C13 3.740 -0.803 -0.872 3.740 -0.803 -0.872 49 -83 -16 0
C14 2.772 0.026 -0.318 2.772 0.026 -0.318 -34 52 -31 0
H15 -3.014 -0.121 1.266 -3.014 -0.121 1.266 -4 -4 2 0
H16 -2.038 0.610 2.565 -2.038 0.610 2.565 9 1 4 0
H17 -3.519 1.393 2.037 -3.519 1.393 2.037 12 2 -11 0
H18 -2.504 2.276 -1.777 -2.504 2.276 -1.777 1 -5 -3 0
H19 -3.809 2.475 -0.603 -3.809 2.475 -0.603 11 -10 -2 0
H20 -3.331 0.844 -1.118 -3.331 0.844 -1.118 2 0 0 0
H21 0.898 0.468 -1.814 0.689 0.638 -1.707 -3948 3105 2239 796
H22 0.104 -0.173 1.721 0.104 -0.173 1.721 8 -16 24 0
H23 0.950 1.281 1.169 0.950 1.281 1.169 -2 -8 -11 0
H24 0.749 -2.438 0.787 0.749 -2.438 0.787 -5 6 -3 0
H25 2.569 -3.757 -0.240 2.569 -3.757 -0.240 2 2 0 0
H26 4.611 -0.378 -1.354 4.611 -0.378 -1.354 -4 3 0 0
H27 2.889 1.101 -0.357 2.889 1.101 -0.357 1 -1 5 0

Sum of the work: 796 meV. Energy above the relaxed shape: 1111 meV